## Geometry and vibrations (computed, gas phase, Å, at the energy minimum)

### C(=C/C1CC1)/C=N/C1CC1, C9H13N

Vibrational wavenumbers, cm⁻¹: 39, 62, 84, 120, 190, 201, 282, 283, 424, 433, 453, 542, 650, 776, 778, 785, 830, 831, 863, 875, 916, 920, 964, 986, 986, 1008, 1049, 1053, 1070, 1078, 1089, 1123, 1126, 1187, 1204, 1205, 1217, 1223, 1236, 1279, 1336, 1369, 1408, 1461, 1467, 1475, 1507, 1512, 1658, 1698, 3037, 3099, 3138, 3146, 3151, 3153, 3157, 3189, 3194, 3234, 3245, 3248, 3257
Zero-point energy: 125.2 kcal/mol
Entropy at 298.15 K (vibrations below 60 cm^-1 counted as 60): 420.1 J/(mol K)
Rotational constants (GHz): 4.854, 0.427, 0.418

23
C(=C/C1CC1)/C=N/C1CC1
C 1.15 0.66 0.32
C 2.03 -0.34 0.25
C 1.77 -1.75 -0.09
C 2.83 -2.51 -0.85
C 2.60 -2.81 0.60
C -0.28 0.55 0.07
N -1.04 1.58 0.16
C -2.42 1.39 -0.10
C -3.37 2.23 0.71
C -3.14 2.54 -0.74
H 1.49 1.66 0.59
H 3.07 -0.11 0.47
H 0.75 -2.02 -0.31
H 2.51 -3.22 -1.58
H 3.73 -1.96 -1.11
H 2.10 -3.74 0.85
H 3.33 -2.47 1.31
H -0.69 -0.43 -0.19
H -2.74 0.38 -0.36
H -2.91 2.89 1.43
H -4.31 1.79 0.99
H -2.53 3.40 -0.98
H -3.92 2.31 -1.45

### C(=C/C1CC1)/C=N/Oc1ccccc1, C12H13NO

Vibrational wavenumbers, cm⁻¹: 18, 36, 56, 61, 133, 154, 181, 239, 264, 302, 329, 396, 417, 506, 515, 534, 608, 623, 682, 702, 764, 776, 786, 831, 839, 842, 873, 910, 915, 958, 963, 981, 992, 997, 1001, 1018, 1045, 1054, 1080, 1098, 1099, 1125, 1170, 1181, 1204, 1205, 1225, 1256, 1281, 1318, 1336, 1350, 1377, 1465, 1475, 1493, 1512, 1527, 1626, 1644, 1652, 1694, 3142, 3144, 3148, 3152, 3183, 3191, 3192, 3194, 3204, 3212, 3235, 3245, 3248
Zero-point energy: 138.9 kcal/mol
Entropy at 298.15 K (vibrations below 60 cm^-1 counted as 60): 476.9 J/(mol K)
Rotational constants (GHz): 2.991, 0.206, 0.196

27
C(=C/C1CC1)/C=N/Oc1ccccc1
C 1.61 -0.85 -1.00
C 1.78 -1.39 -2.22
C 0.76 -1.58 -3.26
C 0.89 -2.78 -4.17
C 1.18 -1.42 -4.71
C 0.35 -0.37 -0.49
N 0.33 0.14 0.69
O -0.98 0.53 1.00
C -1.08 1.15 2.22
C 0.00 1.49 3.02
C -0.24 2.13 4.23
C -1.53 2.43 4.65
C -2.60 2.08 3.83
C -2.39 1.44 2.62
H 2.46 -0.77 -0.33
H 2.78 -1.71 -2.49
H -0.24 -1.27 -3.03
H -0.02 -3.27 -4.48
H 1.73 -3.44 -3.99
H 0.47 -0.97 -5.38
H 2.21 -1.16 -4.89
H -0.56 -0.43 -1.07
H 1.00 1.26 2.69
H 0.60 2.40 4.86
H -1.70 2.92 5.59
H -3.61 2.30 4.14
H -3.21 1.16 1.98

### C(=C\C1CCC1)/C=N/c1ccco1, C11H13NO

Vibrational wavenumbers, cm⁻¹: 34, 54, 55, 83, 132, 183, 210, 221, 262, 376, 379, 436, 496, 536, 606, 649, 681, 740, 764, 783, 804, 821, 853, 880, 894, 913, 940, 942, 953, 977, 992, 1010, 1027, 1039, 1093, 1105, 1166, 1183, 1205, 1206, 1227, 1248, 1257, 1258, 1263, 1267, 1284, 1290, 1321, 1358, 1402, 1418, 1482, 1491, 1516, 1534, 1621, 1633, 1693, 3057, 3058, 3066, 3071, 3082, 3117, 3120, 3123, 3137, 3173, 3263, 3276, 3290
Zero-point energy: 135.9 kcal/mol
Entropy at 298.15 K (vibrations below 60 cm^-1 counted as 60): 459.2 J/(mol K)
Rotational constants (GHz): 3.970, 0.226, 0.221

26
C(=C\C1CCC1)/C=N/c1ccco1
C -0.01 -0.01 0.69
C -0.96 -0.74 0.08
C -2.03 -1.49 0.78
C -2.24 -2.99 0.42
C -3.76 -2.76 0.55
C -3.50 -1.26 0.35
C 1.00 0.72 -0.05
N 1.89 1.41 0.56
C 2.83 2.09 -0.17
C 3.85 2.88 0.27
C 4.52 3.36 -0.89
C 3.86 2.83 -1.95
O 2.83 2.05 -1.54
H 0.03 0.07 1.77
H -0.96 -0.79 -1.00
H -1.93 -1.38 1.86
H -1.96 -3.17 -0.62
H -1.76 -3.73 1.05
H -4.41 -3.27 -0.15
H -4.10 -2.97 1.57
H -4.08 -0.54 0.93
H -3.55 -0.99 -0.71
H 0.97 0.65 -1.14
H 4.07 3.09 1.30
H 5.38 4.01 -0.94
H 4.00 2.90 -3.02

### C(=C/[C@@H]1CO1)/C=N\C1CCC1, C9H13NO

Vibrational wavenumbers, cm⁻¹: 22, 49, 61, 97, 157, 166, 242, 280, 324, 392, 454, 508, 589, 620, 704, 763, 788, 797, 850, 851, 914, 935, 937, 950, 958, 975, 1006, 1039, 1066, 1095, 1111, 1152, 1159, 1167, 1189, 1202, 1243, 1254, 1260, 1269, 1277, 1283, 1288, 1356, 1379, 1418, 1467, 1480, 1492, 1517, 1526, 1648, 1691, 3026, 3062, 3070, 3073, 3110, 3118, 3124, 3128, 3140, 3160, 3176, 3196, 3208
Zero-point energy: 128.7 kcal/mol
Entropy at 298.15 K (vibrations below 60 cm^-1 counted as 60): 437.0 J/(mol K)
Rotational constants (GHz): 4.437, 0.370, 0.358

24
C(=C/[C@@H]1CO1)/C=N\C1CCC1
C -0.14 0.05 -1.04
C -0.43 -0.11 -2.34
C -1.17 -1.22 -2.94
C -0.83 -1.68 -4.30
O -1.98 -0.86 -4.08
C -0.57 -0.85 0.03
N -0.24 -0.81 1.26
C 0.68 0.22 1.70
C 1.16 0.13 3.16
C 1.06 1.67 3.25
C 0.10 1.61 2.04
H 0.43 0.93 -0.75
H -0.08 0.63 -3.05
H -1.65 -1.94 -2.28
H -0.02 -1.19 -4.82
H -1.04 -2.70 -4.57
H -1.27 -1.64 -0.24
H 1.54 0.32 1.03
H 0.39 -0.35 3.76
H 2.12 -0.35 3.36
H 0.70 2.10 4.17
H 2.01 2.14 2.98
H 0.16 2.39 1.28
H -0.93 1.50 2.37

### C(=C/Cc1ccccc1)/C=N\c1cccs1, C14H13NS

Vibrational wavenumbers, cm⁻¹: 15, 18, 30, 48, 76, 142, 160, 221, 233, 292, 342, 371, 410, 448, 468, 503, 539, 563, 588, 601, 628, 671, 700, 710, 747, 756, 761, 787, 836, 852, 859, 868, 910, 924, 936, 952, 988, 1001, 1006, 1019, 1020, 1050, 1061, 1097, 1098, 1131, 1169, 1173, 1200, 1216, 1225, 1259, 1272, 1310, 1337, 1364, 1379, 1398, 1444, 1471, 1486, 1494, 1532, 1551, 1629, 1633, 1653, 1679, 3047, 3097, 3139, 3151, 3170, 3172, 3187, 3190, 3196, 3209, 3213, 3226, 3255
Zero-point energy: 145.2 kcal/mol
Entropy at 298.15 K (vibrations below 60 cm^-1 counted as 60): 502.8 J/(mol K)
Rotational constants (GHz): 1.587, 0.157, 0.150

29
C(=C/Cc1ccccc1)/C=N\c1cccs1
C -0.04 0.96 -0.46
C -0.66 -0.18 -0.79
C -0.02 -1.50 -1.10
C -0.40 -2.56 -0.09
C -0.09 -2.38 1.26
C -0.43 -3.34 2.20
C -1.10 -4.49 1.80
C -1.43 -4.68 0.46
C -1.08 -3.71 -0.48
C 1.40 1.11 -0.30
N 2.07 2.19 -0.12
C 1.45 3.44 -0.19
C 0.56 3.96 -1.10
C 0.28 5.33 -0.86
C 0.95 5.82 0.22
S 1.97 4.64 0.94
H -0.65 1.84 -0.27
H -1.74 -0.18 -0.81
H 1.07 -1.41 -1.15
H -0.35 -1.83 -2.09
H 0.43 -1.48 1.57
H -0.17 -3.19 3.24
H -1.38 -5.24 2.53
H -1.96 -5.57 0.15
H -1.33 -3.86 -1.52
H 1.99 0.20 -0.28
H 0.17 3.39 -1.93
H -0.40 5.92 -1.45
H 0.90 6.81 0.64

### C(=C\Cc1ccccc1)/C=N/c1cccs1, C14H13NS

Vibrational wavenumbers, cm⁻¹: 15, 21, 33, 65, 72, 140, 174, 200, 217, 277, 309, 344, 392, 410, 433, 466, 513, 555, 582, 604, 615, 629, 700, 710, 755, 760, 790, 798, 827, 858, 862, 870, 910, 927, 933, 980, 988, 1006, 1011, 1019, 1050, 1062, 1088, 1098, 1102, 1154, 1173, 1199, 1202, 1215, 1226, 1264, 1279, 1321, 1326, 1340, 1366, 1388, 1394, 1464, 1480, 1489, 1532, 1553, 1633, 1644, 1653, 1695, 3035, 3043, 3082, 3138, 3171, 3172, 3174, 3186, 3196, 3208, 3211, 3225, 3256
Zero-point energy: 144.8 kcal/mol
Entropy at 298.15 K (vibrations below 60 cm^-1 counted as 60): 508.2 J/(mol K)
Rotational constants (GHz): 1.492, 0.134, 0.131

29
C(=C\Cc1ccccc1)/C=N/c1cccs1
C 1.29 -0.18 0.14
C 0.65 0.27 -0.94
C 0.92 1.59 -1.60
C -0.30 2.48 -1.59
C -0.87 2.88 -0.38
C -1.98 3.70 -0.36
C -2.55 4.14 -1.55
C -2.00 3.74 -2.76
C -0.88 2.92 -2.78
C 0.97 -1.46 0.74
N 1.59 -1.88 1.78
C 1.27 -3.15 2.26
C 0.88 -4.29 1.59
C 0.69 -5.39 2.47
C 0.93 -5.07 3.78
S 1.41 -3.44 3.95
H 2.08 0.39 0.62
H -0.13 -0.33 -1.38
H 1.23 1.43 -2.63
H 1.75 2.09 -1.09
H -0.43 2.54 0.55
H -2.41 4.01 0.59
H -3.42 4.78 -1.54
H -2.44 4.07 -3.70
H -0.44 2.61 -3.73
H 0.17 -2.05 0.27
H 0.78 -4.34 0.52
H 0.39 -6.37 2.14
H 0.84 -5.70 4.64